Conformers of CC(=O)OCS(=O)(=O)NCC1CC1, calculated (isolated molecules, atoms numbered as in the SMILES, hydrogens last, from a machine-learned potential, ±0.004 eV)

| conformer | shape | energy above the lowest (eV) |
| --- | --- | --- |
| 1 | C1-C2-O4-C5 -179°; C2-O4-C5-S6 -95°; O4-C5-S6-O7 -43°; C5-S6-N9-C10 66°; S6-N9-C10-C11 175° | 0.000 |
| 2 | C1-C2-O4-C5 -178°; C2-O4-C5-S6 79°; O4-C5-S6-O7 158°; C5-S6-N9-C10 -62°; S6-N9-C10-C11 -174° | 0.003 |
| 3 | C1-C2-O4-C5 -176°; C2-O4-C5-S6 110°; O4-C5-S6-O7 49°; C5-S6-N9-C10 -97°; S6-N9-C10-C11 82° | 0.040 |
| 4 | C1-C2-O4-C5 -177°; C2-O4-C5-S6 97°; O4-C5-S6-O7 -172°; C5-S6-N9-C10 -89°; S6-N9-C10-C11 -106° | 0.054 |
| 5 | C1-C2-O4-C5 172°; C2-O4-C5-S6 -103°; O4-C5-S6-O7 53°; C5-S6-N9-C10 -65°; S6-N9-C10-C11 -168° | 0.076 |